Geometry, calculated (isolated molecules, Å, at the energy minimum)

**C[C@H]1CCC[C@H]2CN[C@]21OCN1CC[C@H](P(C)C)C[C@@]1(Cl)B(O)O, C16H31BClN2O3P**

55
C[C@H]1CCC[C@H]2CN[C@]21OCN1CC[C@H](P(C)C)C[C@@]1(Cl)B(O)O C16H31BClN2O3P
H -1.0825 3.6053 -1.5583
H 3.2929 -5.7535 0.2521
C -3.8533 3.0602 1.4328
H 3.7130 -1.3789 -2.5308
H -4.8897 3.0608 1.7706
H -4.4016 2.5250 -0.5895
O -0.1650 1.1682 0.5334
N 1.2054 0.0711 -0.9155
H -1.0950 1.5301 4.2031
C -1.2326 2.0829 0.7885
H 1.1766 -2.4146 -2.3671
H 2.7117 1.0631 -1.9383
N -0.9064 3.4986 0.6089
H 0.0670 3.7647 0.6050
H -0.1069 1.5968 -1.4890
C -2.9244 2.6156 2.5774
H 1.7599 -4.9008 0.0157
H 0.1097 0.9992 3.0181
C -1.7614 1.7041 2.1603
B -0.4548 -1.2448 0.4532
C 0.4052 -1.0527 -0.8874
O 0.2771 -1.5529 1.5623
O -1.8065 -1.3563 0.4815
H 2.6219 -1.8903 0.2522
C 3.1601 -4.4080 -2.4912
H -0.2904 -1.7574 2.3088
C -0.6681 1.7322 3.2201
H -0.2111 2.7231 3.2583
H 2.8931 -4.3759 1.2765
H -3.6175 4.0895 1.1607
H 1.3349 2.0931 -0.5520
H 2.0923 -4.6282 -2.5133
H 0.7022 -3.1823 -0.8626
H -2.1658 1.4642 -1.1310
H -2.1658 -1.2108 -0.4018
H 4.1071 -0.5879 -1.0144
C 2.2503 0.0768 -1.9266
H 1.8089 -0.0912 -2.9153
C 3.2870 -1.0079 -1.5951
C -2.2925 2.1994 -0.3378
Cl -0.9949 -0.9005 -2.3441
C -1.6822 3.5866 -0.6456
C 2.6377 -2.1561 -0.8077
H -3.9941 1.1550 0.4285
H -2.3788 4.4250 -0.6642
H -2.5090 3.5007 3.0604
C 0.5581 1.3314 -0.6577
H 3.4023 -3.7393 -3.3174
H -3.4962 2.0835 3.3401
P 3.7034 -3.6674 -0.8979
C -3.7176 2.1860 0.1914
C 1.1932 -2.3054 -1.2830
H 3.7115 -5.3348 -2.6468
C 2.8138 -4.7749 0.2658
H -2.1323 0.6806 2.0559

Rotational constants (GHz): 0.453, 0.115, 0.111

**NCC[C@H](Cl)B(O)O, C3H9BClNO2**

17
NCC[C@H](Cl)B(O)O C3H9BClNO2
O -2.1125 0.5624 0.3569
C -0.3481 -0.3762 -1.1599
C 1.2458 -0.7353 0.7535
Cl 0.9625 0.1907 -2.2726
B -1.0708 0.8698 -0.4788
H 2.1251 -0.4655 0.1706
H 0.0098 0.2939 2.0312
C 0.2139 -1.3752 -0.1609
H -2.5719 1.3567 0.6363
H -0.1609 2.2428 -1.4812
H 0.6458 -2.2358 -0.6724
O -0.8963 2.1608 -0.8692
N 0.6843 0.4966 1.3052
H 1.4016 1.0827 1.7071
H 1.5616 -1.4539 1.5149
H -1.0581 -0.8816 -1.8139
H -0.6318 -1.7328 0.4332

Rotational constants (GHz): 1.814, 1.581, 1.129